Conformers of C=C[C@H](O)/C=C/C(=O)C(=O)OC, computed (gas phase, atoms numbered as in the SMILES, hydrogens last, machine-learned potential, ±0.004 eV)

conformer	shape	ΔE (eV)
1	C1-C2-C3-O4 -122°; C2-C3-O4-H17 52°; C2-C3-C5-C6 117°; C5-C6-C7-O8 0°; C6-C7-C9-O10 -2°	0.000
2	C1-C2-C3-O4 8°; C2-C3-O4-H17 57°; C2-C3-C5-C6 122°; C5-C6-C7-O8 -3°; C6-C7-C9-O10 1°	0.030
3	C1-C2-C3-O4 117°; C2-C3-O4-H17 -48°; C2-C3-C5-C6 125°; C5-C6-C7-O8 -177°; C6-C7-C9-O10 47°	0.036
4	C1-C2-C3-O4 5°; C2-C3-O4-H17 -178°; C2-C3-C5-C6 -115°; C5-C6-C7-O8 0°; C6-C7-C9-O10 -1°	0.037
5	C1-C2-C3-O4 -120°; C2-C3-O4-H17 50°; C2-C3-C5-C6 -111°; C5-C6-C7-O8 -3°; C6-C7-C9-O10 -3°	0.045